Computed isomers (isolated molecules, 298.15 K)

C7H13NO (±0.8 kJ/mol)

| isomer | ΔH relative to the lowest isomer listed (kJ/mol) |
| --- | --- |
| N[C@@H]1CCC[C@@H](C=O)C1 | 0 |
| N[C@@H]1CCC[C@H](C=O)C1 | 0 |

C5H8N2O2 (±0.8 kJ/mol)

| isomer | ΔH relative to the lowest isomer listed (kJ/mol) |
| --- | --- |
| NC(=O)[C@H]1C[C@H]1C(N)=O | 11 |
| NC(=O)[C@@H]1C[C@H]1C(N)=O | 0 |

C8H8N2S (±2 kJ/mol)

| isomer | ΔH relative to the lowest isomer listed (kJ/mol) |
| --- | --- |
| CC#Cc1ccnc(SC)n1 | 189 |
| Cc1cc(-c2cccs2)[nH]n1 | 74 |
| Cc1cc(-c2cccs2)n[nH]1 | 71 |
| CSc1ncccc1CC#N | 56 |
| Nc1ccc(-c2cccs2)[nH]1 | 55 |
| Nc1c[nH]c2cc(S)ccc12 | 25 |
| Nc1cccc2cc(S)[nH]c12 | 7 |
| Nc1cc2cccc(S)c2[nH]1 | 0 |